Conformers, computed (isolated molecules, atoms numbered as in the SMILES, hydrogens last, from a machine-learned potential, ±0.1 kcal/mol)

**CC[C@@H](N)c1ccc(N)cc1**

conformer,shape,relative energy (kcal/mol)
1,C1-C2-C3-N4 177°; C2-C3-N4-H18 -60°; C2-C3-C5-C6 -71°; C7-C8-N9-H22 -156°,0.00
2,C1-C2-C3-N4 61°; C2-C3-N4-H18 177°; C2-C3-C5-C6 103°; C7-C8-N9-H22 27°,0.44
3,C1-C2-C3-N4 174°; C2-C3-N4-H18 59°; C2-C3-C5-C6 115°; C7-C8-N9-H22 27°,0.79
4,C1-C2-C3-N4 64°; C2-C3-N4-H18 -180°; C2-C3-C5-C6 119°; C7-C8-N9-H22 27°,1.31
5,C1-C2-C3-N4 -63°; C2-C3-N4-H18 61°; C2-C3-C5-C6 77°; C7-C8-N9-H22 27°,1.66

**CC(=O)C/C=N/COC(C)=O**

conformer,shape,relative energy (kcal/mol)
1,C1-C2-C4-C5 -55°; C2-C4-C5-N6 113°; C5-N6-C7-O8 128°; N6-C7-O8-C9 -75°; C7-O8-C9-C10 176°,0.00
2,C1-C2-C4-C5 173°; C2-C4-C5-N6 -126°; C5-N6-C7-O8 123°; N6-C7-O8-C9 -78°; C7-O8-C9-C10 176°,0.41
3,C1-C2-C4-C5 75°; C2-C4-C5-N6 1°; C5-N6-C7-O8 124°; N6-C7-O8-C9 -78°; C7-O8-C9-C10 176°,0.83
4,C1-C2-C4-C5 87°; C2-C4-C5-N6 -101°; C5-N6-C7-O8 135°; N6-C7-O8-C9 86°; C7-O8-C9-C10 -175°,1.68

**CC(=O)C[C@@H](CO)Cc1cccs1**

conformer,shape,relative energy (kcal/mol)
1,C1-C2-C4-C5 165°; C2-C4-C5-C6 171°; C4-C5-C6-O7 178°; C5-C6-O7-H22 66°; C4-C5-C8-C9 -58°,0.00
2,C1-C2-C4-C5 -169°; C2-C4-C5-C6 69°; C4-C5-C6-O7 62°; C5-C6-O7-H22 179°; C4-C5-C8-C9 179°,0.02
3,C1-C2-C4-C5 167°; C2-C4-C5-C6 69°; C4-C5-C6-O7 -88°; C5-C6-O7-H22 44°; C4-C5-C8-C9 56°; hydrogen bond O7-H···O3 1.85 Å,0.03
4,C1-C2-C4-C5 169°; C2-C4-C5-C6 164°; C4-C5-C6-O7 60°; C5-C6-O7-H22 174°; C4-C5-C8-C9 177°,0.19
5,C1-C2-C4-C5 169°; C2-C4-C5-C6 168°; C4-C5-C6-O7 49°; C5-C6-O7-H22 64°; C4-C5-C8-C9 -66°,0.29

**CC(=O)[C@@H]1C[C@H](C(C)(C)C)CCC1=O**

conformer,shape,relative energy (kcal/mol)
1,C1-C2-C4-C5 -165°; C5-C6-C7-C8 -61°,0.00
2,C1-C2-C4-C5 53°; C5-C6-C7-C8 -61°,0.94
3,C1-C2-C4-C5 -156°; C5-C6-C7-C8 -175°,1.49
4,C1-C2-C4-C5 -160°; C5-C6-C7-C8 166°,2.33
5,C1-C2-C4-C5 -159°; C5-C6-C7-C8 48°,2.58